Computed positions (Å), molecules relaxed and distorted. Atoms in the order of the SMILES, hydrogens last

# Nc1ccc(CC(=O)SC[N+](=O)[O-])cc1

111.3 kJ/mol higher:
atom x y z
N1 0.873 0.684 4.084
C2 0.972 0.346 2.735
C3 0.803 1.320 1.746
C4 0.960 0.997 0.408
C5 1.291 -0.301 0.016
C6 1.437 -0.641 -1.446
C7 0.173 -0.312 -2.204
O8 0.082 0.538 -3.049
S9 -1.232 -1.312 -1.694
C10 -2.463 -0.518 -2.692
N11 -3.066 0.714 -2.052
O12 -4.144 1.054 -2.514
O13 -2.448 1.290 -1.181
C14 1.455 -1.267 1.003
C15 1.304 -0.951 2.348
H16 0.643 -0.085 4.689
H17 0.112 1.722 4.326
H18 0.545 2.331 2.029
H19 0.807 1.762 -0.343
H20 1.644 -1.707 -1.559
H21 2.240 -0.077 -1.918
H22 -3.290 -1.190 -2.887
H23 -2.018 -0.161 -3.618
H24 1.704 -2.282 0.724
H25 1.443 -1.716 3.101

Relaxed:
atom x y z
N1 0.873 0.684 4.084
C2 0.972 0.346 2.735
C3 0.803 1.320 1.746
C4 0.960 0.997 0.408
C5 1.291 -0.301 0.016
C6 1.437 -0.641 -1.446
C7 0.173 -0.312 -2.204
O8 0.082 0.538 -3.049
S9 -1.232 -1.312 -1.694
C10 -2.463 -0.518 -2.692
N11 -3.066 0.714 -2.052
O12 -4.144 1.054 -2.514
O13 -2.448 1.290 -1.181
C14 1.455 -1.267 1.003
C15 1.304 -0.951 2.348
H16 0.643 -0.085 4.689
H17 0.288 1.482 4.270
H18 0.545 2.331 2.029
H19 0.807 1.762 -0.343
H20 1.644 -1.707 -1.559
H21 2.240 -0.077 -1.918
H22 -3.290 -1.190 -2.887
H23 -2.018 -0.161 -3.618
H24 1.704 -2.282 0.724
H25 1.443 -1.716 3.101

# CN(/C=C/P(C)C)CCO

Relaxed:
atom x y z
C1 2.313 0.005 -0.127
N2 1.291 -0.619 -0.936
C3 -0.006 -0.202 -0.776
C4 -0.452 0.801 0.011
P5 -2.194 1.248 -0.029
C6 -2.542 1.348 1.775
C7 -2.069 3.053 -0.366
C8 1.519 -1.996 -1.333
C9 1.485 -2.969 -0.164
O10 0.219 -3.004 0.464
H11 3.288 -0.357 -0.448
H12 2.195 -0.202 0.942
H13 2.278 1.084 -0.267
H14 -0.717 -0.752 -1.382
H15 0.234 1.355 0.647
H16 -2.539 0.347 2.201
H17 -3.529 1.782 1.932
H18 -1.801 1.958 2.296
H19 -3.049 3.515 -0.250
H20 -1.366 3.544 0.309
H21 -1.739 3.207 -1.393
H22 0.748 -2.272 -2.052
H23 2.489 -2.062 -1.832
H24 1.679 -3.978 -0.523
H25 2.271 -2.715 0.555
H26 -0.008 -2.114 0.745

98.9 kJ/mol higher:
atom x y z
C1 2.118 0.078 -0.064
N2 1.291 -0.619 -0.936
C3 -0.006 -0.202 -0.776
C4 -0.452 0.801 0.011
P5 -2.194 1.248 -0.029
C6 -2.542 1.348 1.775
C7 -2.069 3.053 -0.366
C8 1.519 -1.996 -1.333
C9 1.485 -2.969 -0.164
O10 0.219 -3.004 0.464
H11 3.288 -0.357 -0.448
H12 2.195 -0.202 0.942
H13 2.278 1.084 -0.267
H14 -0.717 -0.752 -1.382
H15 0.234 1.355 0.647
H16 -2.539 0.347 2.201
H17 -3.529 1.782 1.932
H18 -1.801 1.958 2.296
H19 -3.049 3.515 -0.250
H20 -1.366 3.544 0.309
H21 -1.739 3.207 -1.393
H22 0.748 -2.272 -2.052
H23 2.489 -2.062 -1.832
H24 1.679 -3.978 -0.523
H25 2.271 -2.715 0.555
H26 -0.008 -2.114 0.745